## Conformers of CC[C@]1(NN)[C@@H](Br)C[C@](F)(Br)N[C@@H]1S(C)(=O)=O, calculated (gas phase, atoms numbered as in the SMILES, hydrogens last, ±0.1 kcal/mol)

conformer	shape	energy above the lowest (kcal/mol)
1	C1-C2-C3-N4 64°; C2-C3-N4-N5 52°; C3-N4-N5-H24 -144°; N12-C13-S14-C15 -75°; C2 on C3 axial; N4 on C3 equatorial; Br7 on C6 axial; F10 on C9 axial; Br11 on C9 equatorial; S14 on C13 equatorial; hydrogen bond N5-H···O16 2.10 Å; hydrogen bond N12-H···O17 2.19 Å	0.00
2	C1-C2-C3-N4 59°; C2-C3-N4-N5 42°; C3-N4-N5-H24 -149°; N12-C13-S14-C15 57°; C2 on C3 axial; N4 on C3 equatorial; Br7 on C6 axial; F10 on C9 axial; Br11 on C9 equatorial; S14 on C13 equatorial; hydrogen bond N5-H···O17 2.06 Å	2.40
3	C1-C2-C3-N4 71°; C2-C3-N4-N5 -79°; C3-N4-N5-H24 105°; N12-C13-S14-C15 137°; C2 on C3 axial; N4 on C3 equatorial; Br7 on C6 axial; F10 on C9 axial; Br11 on C9 equatorial; S14 on C13 equatorial; hydrogen bond N4-H···O17 2.29 Å; hydrogen bond N12-H···O16 2.22 Å	2.96
4	C1-C2-C3-N4 60°; C2-C3-N4-N5 47°; C3-N4-N5-H24 45°; N12-C13-S14-C15 64°; C2 on C3 axial; N4 on C3 equatorial; Br7 on C6 axial; F10 on C9 axial; Br11 on C9 equatorial; S14 on C13 equatorial; hydrogen bond N5-H···O17 1.97 Å	4.05
5	C1-C2-C3-N4 178°; C2-C3-N4-N5 -62°; C3-N4-N5-H24 -137°; N12-C13-S14-C15 70°; C2 on C3 axial; N4 on C3 equatorial; Br7 on C6 axial; F10 on C9 axial; Br11 on C9 equatorial; S14 on C13 equatorial; hydrogen bond N4-H···O17 2.07 Å	4.82